## Enthalpies of isomers of C11H11ClO2 (calculated, isolated molecules, 298.15 K, from a machine-learned potential, ±0.2 kcal/mol)

isomer: enthalpy above the lowest of these (kcal/mol)
O=C(/C=C/CO)Cc1ccc(Cl)cc1: 0.0
O=C(/C=C\CO)Cc1ccc(Cl)cc1: 0.7